## Computed reaction enthalpies from bond strengths (gas phase, 298.15 K, bond dissociation enthalpies in kJ/mol, from a machine-learned potential, ±2 kJ/mol)

NC(O)C=CC(=O)[SiH3] + OO (hydrogen peroxide) -> O=C(O)[SiH3] + NC(O)C=CO; broken C-C in NC(O)C=CC(=O)[SiH3] 369.7, O-O in OO (hydrogen peroxide) 209.5; formed C-O in O=C(O)[SiH3] 426.5, C-O in NC(O)C=CO 475.6; ΔH 579.2 - 902.1 = -322.9 kJ/mol

NCC(O)C=CC=O + [H][H] (hydrogen) -> C=O (formaldehyde) + C=CC(O)CN; broken C-C in NCC(O)C=CC=O 411.2, H-H in [H][H] (hydrogen) 435.4; formed C-H in C=O (formaldehyde) 368.5, C-H in C=CC(O)CN 466.9; ΔH 846.6 - 835.4 = 11.2 kJ/mol